**Computed bond dissociation enthalpies (gas phase, 298.15 K, from a machine-learned potential, ±0.6 kcal/mol)**

N#CN1CCOCC1:

bond,radicals formed,bond dissociation enthalpy (kcal/mol)
C-H,N#CN1[CH]COCC1 + [H],95.9
C-H,N#CN1C[CH]OCC1 + [H],97.6
C-N,[C]#N + C1COCC[N]1,109.6

CC(=O)Nc1ccnc(O)n1:

bond,radicals formed,bond dissociation enthalpy (kcal/mol)
C-C,[CH3] + O=[C]Nc1ccnc(O)n1,89.4
C-N,C[C]=O + [NH]c1ccnc(O)n1,91.6
C-H,[CH2]C(=O)Nc1ccnc(O)n1 + [H],98.0
O-H,CC(=O)Nc1ccnc([O])n1 + [H],103.3
C-H,CC(=O)Nc1c[c]nc(O)n1 + [H],108.5
N-H,CC(=O)[N]c1ccnc(O)n1 + [H],109.0
C-N,CC([NH])=O + Oc1n[c]ccn1,112.5
C-H,CC(=O)Nc1[c]cnc(O)n1 + [H],116.6
C-O,CC(=O)Nc1ccn[c]n1 + [OH],118.4

O=C(CBr)Nc1cccc(C(=O)O)c1:

bond,radicals formed,bond dissociation enthalpy (kcal/mol)
C-Br,[CH2]C(=O)Nc1cccc(C(=O)O)c1 + [Br],65.6
C-N,O=[C]CBr + [NH]c1cccc(C(=O)O)c1,85.2
C-C,O=[C]Nc1cccc(C(=O)O)c1 + [CH2]Br,86.4
C-H,O=C([CH]Br)Nc1cccc(C(=O)O)c1 + [H],93.8
N-H,O=C(CBr)[N]c1cccc(C(=O)O)c1 + [H],101.0
C-C,O=C(CBr)Nc1c[c]ccc1 + O=[C]O,106.9
O-H,[O]C(=O)c1cccc(NC(=O)CBr)c1 + [H],109.8
C-O,O=[C]c1cccc(NC(=O)CBr)c1 + [OH],109.9
C-N,[NH]C(=O)CBr + O=C(O)c1c[c]ccc1,112.7
C-H,O=C(CBr)Nc1c[c]cc(C(=O)O)c1 + [H],113.1
C-H,O=C(CBr)Nc1[c]ccc(C(=O)O)c1 + [H],113.5
C-H,O=C(CBr)Nc1cc[c]c(C(=O)O)c1 + [H],114.7
C-H,O=C(CBr)Nc1[c]c(C(=O)O)ccc1 + [H],114.7

COc1ccc(C=Cc2ccc(C)cc2)cc1:

bond,radicals formed,bond dissociation enthalpy (kcal/mol)
C-O,[CH3] + Cc1ccc(C=Cc2ccc([O])cc2)cc1,59.7
C-H,[CH2]c1ccc(C=Cc2ccc(OC)cc2)cc1 + [H],87.4
C-H,[CH2]Oc1ccc(C=Cc2ccc(C)cc2)cc1 + [H],97.6
C-O,C[O] + Cc1ccc(C=Cc2cc[c]cc2)cc1,102.1
C-C,COc1ccc(C=Cc2cc[c]cc2)cc1 + [CH3],103.5
C-H,COc1ccc(C=[C]c2ccc(C)cc2)cc1 + [H],103.7
C-H,COc1ccc([C]=Cc2ccc(C)cc2)cc1 + [H],103.8
C-H,COc1ccc(C=Cc2[c]cc(C)cc2)cc1 + [H],111.7
C-H,COc1c[c]c(C=Cc2ccc(C)cc2)cc1 + [H],111.9
C-H,COc1ccc(C=Cc2c[c]c(C)cc2)cc1 + [H],112.4
C-H,COc1[c]cc(C=Cc2ccc(C)cc2)cc1 + [H],112.6
C-C,[CH]=Cc1ccc(OC)cc1 + Cc1cc[c]cc1,117.4
C-C,COc1cc[c]cc1 + [CH]=Cc1ccc(C)cc1,118.2

CC(C)(C)CC=CCN=[N+]=[N-]:

bond,radicals formed,bond dissociation enthalpy (kcal/mol)
C-N,[CH2]C=CCC(C)(C)C + [N]=[N+]=[N-],58.3
C-C,C[C](C)C + [CH2]C=CCN=[N+]=[N-],73.3
C-H,CC(C)(C)CC=C[CH]N=[N+]=[N-] + [H],80.0
C-H,CC(C)(C)[CH]C=CCN=[N+]=[N-] + [H],86.3
C-C,[CH3] + C[C](C)CC=CCN=[N+]=[N-],87.5
C-C,[CH]=CCC(C)(C)C + [CH2]N=[N+]=[N-],93.8
C-H,[CH2]C(C)(C)CC=CCN=[N+]=[N-] + [H],102.1
C-C,[CH2]C(C)(C)C + [CH]=CCN=[N+]=[N-],102.8
C-H,CC(C)(C)C[C]=CCN=[N+]=[N-] + [H],107.7
C-H,CC(C)(C)CC=[C]CN=[N+]=[N-] + [H],110.2

NCc1cccc(C(=O)NCC=O)c1:

bond,radicals formed,bond dissociation enthalpy (kcal/mol)
C-N,[NH2] + [CH2]c1cccc(C(=O)NCC=O)c1,73.5
C-C,[CH2]NC(=O)c1cccc(CN)c1 + [CH]=O,77.2
C-H,NCc1cccc(C(=O)N[CH]C=O)c1 + [H],79.2
C-H,N[CH]c1cccc(C(=O)NCC=O)c1 + [H],80.1
C-N,[NH]C(=O)c1cccc(CN)c1 + [CH2]C=O,88.3
C-H,NCc1cccc(C(=O)NC[C]=O)c1 + [H],91.6
C-C,[CH2]N + O=CCNC(=O)c1c[c]ccc1,95.6
C-N,NCc1cccc([C]=O)c1 + [NH]CC=O,97.2
N-H,[NH]Cc1cccc(C(=O)NCC=O)c1 + [H],100.0
C-C,NCc1c[c]ccc1 + O=[C]NCC=O,102.5
N-H,NCc1cccc(C(=O)[N]CC=O)c1 + [H],108.6
C-H,NCc1[c]c(C(=O)NCC=O)ccc1 + [H],111.1
C-H,NCc1cc[c]c(C(=O)NCC=O)c1 + [H],111.3
C-H,NCc1[c]ccc(C(=O)NCC=O)c1 + [H],112.6
C-H,NCc1c[c]cc(C(=O)NCC=O)c1 + [H],112.7

CC1CCCCC1c1ccccc1:

bond,radicals formed,bond dissociation enthalpy (kcal/mol)
C-C,[CH3] + [CH]1CCCCC1c1ccccc1,89.3
C-H,CC1CCCC[C]1c1ccccc1 + [H],90.4
C-H,C[C]1CCCCC1c1ccccc1 + [H],97.7
C-H,CC1CCC[CH]C1c1ccccc1 + [H],98.9
C-H,CC1C[CH]CCC1c1ccccc1 + [H],99.0
C-H,CC1CC[CH]CC1c1ccccc1 + [H],99.0
C-H,CC1[CH]CCCC1c1ccccc1 + [H],99.1
C-H,[CH2]C1CCCCC1c1ccccc1 + [H],101.7
C-C,CC1[CH]CCCC1 + [c]1ccccc1,102.2
C-H,CC1CCCCC1c1[c]cccc1 + [H],111.8
C-H,CC1CCCCC1c1c[c]ccc1 + [H],112.3
C-H,CC1CCCCC1c1cc[c]cc1 + [H],112.8